**Torsional profiles, calculated (isolated molecules, the rest relaxed at each angle, atoms numbered as in the SMILES, hydrogens last, ±0.4 kJ/mol)**

C#CCC(=N)N

{"c2_c3_c4_n5_angle_degrees": 0, "torsional_energy_kj_per_mol": 0}
{"c2_c3_c4_n5_angle_degrees": 30, "torsional_energy_kj_per_mol": 3}
{"c2_c3_c4_n5_angle_degrees": 60, "torsional_energy_kj_per_mol": 9}
{"c2_c3_c4_n5_angle_degrees": 90, "torsional_energy_kj_per_mol": 7}
{"c2_c3_c4_n5_angle_degrees": 120, "torsional_energy_kj_per_mol": 2}
{"c2_c3_c4_n5_angle_degrees": 150, "torsional_energy_kj_per_mol": 0}
{"c2_c3_c4_n5_angle_degrees": 180, "torsional_energy_kj_per_mol": 2}
{"c2_c3_c4_n5_angle_degrees": 210, "torsional_energy_kj_per_mol": 0}
{"c2_c3_c4_n5_angle_degrees": 240, "torsional_energy_kj_per_mol": 2}
{"c2_c3_c4_n5_angle_degrees": 270, "torsional_energy_kj_per_mol": 7}
{"c2_c3_c4_n5_angle_degrees": 300, "torsional_energy_kj_per_mol": 9}
{"c2_c3_c4_n5_angle_degrees": 330, "torsional_energy_kj_per_mol": 3}

C[Si](C)(C)[C@@H]1C=CC2=CC=C[C@@H]21

{"c1_si2_c5_c6_angle_degrees": 0, "torsional_energy_kj_per_mol": 18}
{"c1_si2_c5_c6_angle_degrees": 30, "torsional_energy_kj_per_mol": 9}
{"c1_si2_c5_c6_angle_degrees": 60, "torsional_energy_kj_per_mol": 0}
{"c1_si2_c5_c6_angle_degrees": 90, "torsional_energy_kj_per_mol": 9}
{"c1_si2_c5_c6_angle_degrees": 120, "torsional_energy_kj_per_mol": 18}
{"c1_si2_c5_c6_angle_degrees": 150, "torsional_energy_kj_per_mol": 10}
{"c1_si2_c5_c6_angle_degrees": 180, "torsional_energy_kj_per_mol": 0}
{"c1_si2_c5_c6_angle_degrees": 210, "torsional_energy_kj_per_mol": 8}
{"c1_si2_c5_c6_angle_degrees": 240, "torsional_energy_kj_per_mol": 18}
{"c1_si2_c5_c6_angle_degrees": 270, "torsional_energy_kj_per_mol": 10}
{"c1_si2_c5_c6_angle_degrees": 300, "torsional_energy_kj_per_mol": 0}
{"c1_si2_c5_c6_angle_degrees": 330, "torsional_energy_kj_per_mol": 9}

Sc1cncs1

{"h7_s1_c2_c3_angle_degrees": 0, "torsional_energy_kj_per_mol": 7}
{"h7_s1_c2_c3_angle_degrees": 30, "torsional_energy_kj_per_mol": 7}
{"h7_s1_c2_c3_angle_degrees": 60, "torsional_energy_kj_per_mol": 4}
{"h7_s1_c2_c3_angle_degrees": 90, "torsional_energy_kj_per_mol": 1}
{"h7_s1_c2_c3_angle_degrees": 120, "torsional_energy_kj_per_mol": 0}
{"h7_s1_c2_c3_angle_degrees": 150, "torsional_energy_kj_per_mol": 4}
{"h7_s1_c2_c3_angle_degrees": 180, "torsional_energy_kj_per_mol": 8}
{"h7_s1_c2_c3_angle_degrees": 210, "torsional_energy_kj_per_mol": 4}
{"h7_s1_c2_c3_angle_degrees": 240, "torsional_energy_kj_per_mol": 0}
{"h7_s1_c2_c3_angle_degrees": 270, "torsional_energy_kj_per_mol": 1}
{"h7_s1_c2_c3_angle_degrees": 300, "torsional_energy_kj_per_mol": 4}
{"h7_s1_c2_c3_angle_degrees": 330, "torsional_energy_kj_per_mol": 7}

C[Si](C)(C)C1C=COC=C1

{"c1_si2_c5_c6_angle_degrees": 0, "torsional_energy_kj_per_mol": 11}
{"c1_si2_c5_c6_angle_degrees": 30, "torsional_energy_kj_per_mol": 5}
{"c1_si2_c5_c6_angle_degrees": 60, "torsional_energy_kj_per_mol": 0}
{"c1_si2_c5_c6_angle_degrees": 90, "torsional_energy_kj_per_mol": 5}
{"c1_si2_c5_c6_angle_degrees": 120, "torsional_energy_kj_per_mol": 11}
{"c1_si2_c5_c6_angle_degrees": 150, "torsional_energy_kj_per_mol": 5}
{"c1_si2_c5_c6_angle_degrees": 180, "torsional_energy_kj_per_mol": 0}
{"c1_si2_c5_c6_angle_degrees": 210, "torsional_energy_kj_per_mol": 5}
{"c1_si2_c5_c6_angle_degrees": 240, "torsional_energy_kj_per_mol": 11}
{"c1_si2_c5_c6_angle_degrees": 270, "torsional_energy_kj_per_mol": 5}
{"c1_si2_c5_c6_angle_degrees": 300, "torsional_energy_kj_per_mol": 0}
{"c1_si2_c5_c6_angle_degrees": 330, "torsional_energy_kj_per_mol": 5}

C[Si](C)(C)[C@@H]1CS1

{"c1_si2_c5_c6_angle_degrees": 0, "torsional_energy_kj_per_mol": 2}
{"c1_si2_c5_c6_angle_degrees": 30, "torsional_energy_kj_per_mol": 0}
{"c1_si2_c5_c6_angle_degrees": 60, "torsional_energy_kj_per_mol": 5}
{"c1_si2_c5_c6_angle_degrees": 90, "torsional_energy_kj_per_mol": 10}
{"c1_si2_c5_c6_angle_degrees": 120, "torsional_energy_kj_per_mol": 3}
{"c1_si2_c5_c6_angle_degrees": 150, "torsional_energy_kj_per_mol": 0}
{"c1_si2_c5_c6_angle_degrees": 180, "torsional_energy_kj_per_mol": 5}
{"c1_si2_c5_c6_angle_degrees": 210, "torsional_energy_kj_per_mol": 10}
{"c1_si2_c5_c6_angle_degrees": 240, "torsional_energy_kj_per_mol": 3}
{"c1_si2_c5_c6_angle_degrees": 270, "torsional_energy_kj_per_mol": 0}
{"c1_si2_c5_c6_angle_degrees": 300, "torsional_energy_kj_per_mol": 5}
{"c1_si2_c5_c6_angle_degrees": 330, "torsional_energy_kj_per_mol": 10}